# Bonds broken and formed (calculated, gas phase, 298.15 K, bond dissociation enthalpies in kJ/mol, machine-learned potential, ±2 kJ/mol)

CC(C)(C)C1NC(=O)C1c1ccccc1 + ClCl -> Clc1ccccc1 + CC(C)(C)C1NC(=O)C1Cl; broken C-C in CC(C)(C)C1NC(=O)C1c1ccccc1 431, Cl-Cl in ClCl 242; formed C-Cl in Clc1ccccc1 405, C-Cl in CC(C)(C)C1NC(=O)C1Cl 343; ΔH 673 - 748 = -75 kJ/mol

CC(C)C1CC(=O)N1 + Br -> CC(Br)C1CC(=O)N1 + C; broken C-C in CC(C)C1CC(=O)N1 371, Br-H in Br 365; formed C-Br in CC(Br)C1CC(=O)N1 298, C-H in C 438; ΔH 736 - 736 = 0 kJ/mol